**Computed geometry (isolated molecules, Å, at the energy minimum)**

C[Si](C)(C)CC[C@H](Cl)c1ccco1, C10H17ClOSi:

Rotational constants (GHz): 0.859, 0.332, 0.276

30
C10H17ClOSi
C -2.54 1.31 1.81
Si -1.72 -0.24 1.17
C -0.68 -1.02 2.51
C -3.02 -1.45 0.59
C -0.60 0.22 -0.28
C 0.09 -0.98 -0.92
C 0.99 -0.56 -2.08
Cl 1.67 -2.05 -2.86
C 2.09 0.34 -1.68
C 2.58 1.49 -2.20
C 3.67 1.88 -1.36
C 3.75 0.94 -0.39
O 2.79 -0.01 -0.56
H -3.19 1.08 2.66
H -1.80 2.03 2.15
H -3.14 1.78 1.04
H -1.29 -1.28 3.38
H -0.20 -1.94 2.17
H 0.10 -0.34 2.85
H -2.57 -2.38 0.23
H -3.70 -1.71 1.40
H -3.61 -1.04 -0.23
H -1.20 0.75 -1.02
H 0.14 0.93 0.08
H -0.64 -1.69 -1.31
H 0.71 -1.51 -0.19
H 0.41 -0.07 -2.86
H 2.22 1.98 -3.09
H 4.30 2.75 -1.47
H 4.40 0.81 0.45

CC(C)(C)[C@H]1C[C@H](Br)CC[C@H]1S, C10H19BrS:

Rotational constants (GHz): 0.849, 0.417, 0.324

31
C10H19BrS
C 0.34 -1.12 2.39
C -0.62 -0.54 1.35
C -1.47 0.53 2.04
C -1.55 -1.67 0.88
C 0.22 0.09 0.21
C 0.86 -0.95 -0.71
C 1.87 -0.34 -1.67
Br 3.47 0.25 -0.68
C 1.28 0.82 -2.46
C 0.60 1.83 -1.55
C -0.44 1.20 -0.62
S -1.89 0.59 -1.57
H 0.98 -0.34 2.80
H -0.21 -1.58 3.20
H 0.99 -1.89 1.96
H -1.94 0.11 2.93
H -2.25 0.91 1.39
H -0.85 1.37 2.37
H -2.28 -1.33 0.15
H -0.98 -2.50 0.44
H -2.09 -2.07 1.74
H 1.04 0.61 0.72
H 0.09 -1.42 -1.33
H 1.34 -1.74 -0.13
H 2.27 -1.10 -2.34
H 0.54 0.39 -3.14
H 2.06 1.29 -3.06
H 1.36 2.32 -0.92
H 0.14 2.61 -2.16
H -0.81 1.97 0.05
H -2.07 1.72 -2.26